Calculated conformers (isolated molecules, atoms numbered as in the SMILES, hydrogens last, ±0.004 eV):

CS(=O)(=O)C[C@@H](O)Br:

conformer: shape, energy above the lowest (eV)
- 1: C1-S2-C5-C6 -88°; S2-C5-C6-O7 -54°; C5-C6-O7-H15 45°; hydrogen bond O7-H···O4 1.86 Å, 0.000
- 2: C1-S2-C5-C6 -79°; S2-C5-C6-O7 70°; C5-C6-O7-H15 -174°, 0.052
- 3: C1-S2-C5-C6 86°; S2-C5-C6-O7 161°; C5-C6-O7-H15 -175°, 0.130
- 4: C1-S2-C5-C6 150°; S2-C5-C6-O7 -62°; C5-C6-O7-H15 52°; hydrogen bond O7-H···O3 1.91 Å, 0.133
- 5: C1-S2-C5-C6 -169°; S2-C5-C6-O7 70°; C5-C6-O7-H15 -50°; hydrogen bond O7-H···O3 1.96 Å, 0.156

15
CS(=O)(=O)C[C@@H](O)Br conformer 1, 0.000 eV
C 1.0001 -0.4071 -1.6883
S -0.0928 -1.0622 -0.4736
O -1.0409 -1.8971 -1.1443
O 0.7039 -1.6060 0.5992
C -1.0160 0.3151 0.1969
C -0.3979 1.0492 1.3781
O -0.0585 0.2573 2.4294
Br 1.1504 2.1550 0.7480
H 1.5181 -1.2761 -2.0890
H 1.6939 0.2832 -1.2210
H 0.4134 0.0738 -2.4658
H -1.9342 -0.1673 0.5392
H -1.2574 0.9934 -0.6187
H -1.0814 1.8151 1.7274
H 0.3993 -0.5263 2.0826

15
CS(=O)(=O)C[C@@H](O)Br conformer 2, 0.052 eV
C -1.1419 0.6718 -1.4468
S -0.3047 1.3197 -0.0372
O 0.3132 2.5538 -0.4204
O -1.1975 1.2729 1.0849
C 1.0271 0.1694 0.2932
C 0.5651 -1.0651 1.0209
O -0.2080 -1.8309 0.1683
Br 2.1643 -2.0691 1.6084
H -1.9466 1.3749 -1.6493
H -1.5295 -0.3127 -1.2099
H -0.4494 0.6391 -2.2831
H 1.5161 -0.0832 -0.6461
H 1.7145 0.7451 0.9101
H 0.0548 -0.8171 1.9470
H -0.5773 -2.5687 0.6600

15
CS(=O)(=O)C[C@@H](O)Br conformer 3, 0.130 eV
C -1.5626 -1.4221 -0.1462
S -1.1534 0.2091 -0.6737
O -2.3091 1.0289 -0.4661
O -0.5426 0.1291 -1.9690
C 0.0843 0.8156 0.4627
C 1.5093 0.4573 0.1157
O 2.3293 1.3266 0.8051
Br 1.9143 -1.4165 0.6277
H -2.3524 -1.7401 -0.8237
H -0.6947 -2.0671 -0.2330
H -1.9351 -1.3825 0.8734
H -0.1801 0.5295 1.4785
H -0.0192 1.8982 0.3681
H 1.6724 0.4598 -0.9584
H 3.2398 1.1742 0.5389

15
CS(=O)(=O)C[C@@H](O)Br conformer 4, 0.133 eV
C -1.5536 -0.5546 -1.4688
S -0.4528 0.5813 -0.6856
O 0.7606 0.6176 -1.4643
O -1.1755 1.7859 -0.4307
C -0.0641 -0.2446 0.8580
C 1.3265 0.0721 1.3954
O 2.3462 -0.3204 0.5725
Br 1.4321 1.9958 1.8571
H -1.8504 -0.0721 -2.3974
H -2.4216 -0.7056 -0.8325
H -1.0345 -1.4862 -1.6729
H -0.8369 0.0303 1.5721
H -0.1015 -1.3164 0.6548
H 1.4587 -0.4180 2.3537
H 2.1666 0.0350 -0.3114

NC(=O)c1cc2cccc(C(F)(F)F)c2[nH]1:

- 1: H17-N1-C2-O3 -174°; N1-C2-C4-C5 -1°; C9-C10-C11-F12 -17°, 0.000
- 2: H17-N1-C2-O3 10°; N1-C2-C4-C5 161°; C9-C10-C11-F12 62°, 0.189